# Computed conformers of CN(CS)C(=O)CC(F)(F)F (isolated molecules, atoms numbered as in the SMILES, hydrogens last, ±0.4 kJ/mol)

conformer	shape	relative energy (kJ/mol)
1	C1-N2-C3-S4 80°; N2-C3-S4-H17 72°; C1-N2-C5-O6 -164°; N2-C5-C7-C8 -95°; C5-C7-C8-F9 -177°	0.0
2	C1-N2-C3-S4 81°; N2-C3-S4-H17 74°; C1-N2-C5-O6 -164°; N2-C5-C7-C8 81°; C5-C7-C8-F9 -67°	0.2
3	C1-N2-C3-S4 78°; N2-C3-S4-H17 74°; C1-N2-C5-O6 -162°; N2-C5-C7-C8 174°; C5-C7-C8-F9 63°	2.8
4	C1-N2-C3-S4 -84°; N2-C3-S4-H17 67°; C1-N2-C5-O6 -7°; N2-C5-C7-C8 86°; C5-C7-C8-F9 -65°	6.7
5	C1-N2-C3-S4 73°; N2-C3-S4-H17 -82°; C1-N2-C5-O6 -167°; N2-C5-C7-C8 87°; C5-C7-C8-F9 177°	7.0